**Geometry, calculated (gas phase, Å, at the energy minimum)**

31
C12H14N4O
H 0.1933 -0.1246 3.3374
H 2.5431 -1.8977 -0.5214
C 0.3847 -0.7247 -2.0963
H -1.7896 0.7420 2.8522
H 0.8194 0.7452 -3.6414
H -2.2353 -0.1258 0.4690
H -1.9602 2.3918 2.2590
H -1.1230 -3.4823 -2.6953
H 0.8555 2.7940 1.1965
N -0.1448 -1.8850 -1.8150
N -0.7030 -2.0972 -4.1303
H 0.5112 2.2880 -0.4606
C -0.6278 1.2139 1.0636
C -1.2494 1.5804 2.4123
C -0.6710 -2.5184 -2.8803
N -0.1528 -0.8984 -4.3960
C 2.2121 -1.9557 1.6072
N 1.5675 -1.4705 2.6678
C 1.0822 -0.4737 0.1366
O 0.9271 0.0538 -1.1459
C -1.7709 0.7995 0.1285
C 0.3827 -0.2154 -3.4087
C 2.0050 -1.4876 0.3203
H -0.6573 3.2746 0.4221
H -0.5005 1.9257 3.1248
C 0.6914 -0.4884 2.4512
H -1.4346 0.6578 -0.8954
C 0.3825 0.0791 1.2076
H -2.5315 1.5811 0.1199
H 2.9249 -2.7476 1.7943
C 0.0690 2.4661 0.5163

Structure: CC(C)(C)c1cnccc1Oc1cnncn1

22
C7H10N2O3
H 2.0724 -0.7610 3.7496
C -0.8524 1.0366 -0.1497
H -1.0670 -1.7269 -3.5480
H 0.3653 -1.3072 0.8819
C -0.3267 2.2295 0.0989
H -1.6011 1.1337 -2.1125
N -0.0520 -0.6302 1.5023
O 0.3680 -1.1793 -1.3193
H -1.6776 0.5971 1.7783
C 0.7941 0.0908 2.2907
N -0.9496 0.6532 -1.5178
C -0.5927 -0.7519 -3.4649
O 0.5067 1.2129 2.6814
H 2.9083 0.0791 2.4502
C -0.3348 -0.4602 -2.0091
H 2.2223 -1.5376 2.1633
H 0.3665 -0.8041 -3.9742
O 0.0754 3.3041 0.2599
C -1.1962 0.0733 0.9574
C 2.0809 -0.5890 2.6753
H -1.8937 -0.6586 0.5554
H -1.2162 -0.0041 -3.9490

Structure: CC(=O)NCC(=C=O)NC(C)=O

32
C11H19NO
C -1.1330 2.7724 -1.1277
H 1.8582 1.4054 -2.0528
C 1.2075 -0.4895 1.6125
H 2.2870 -0.4238 1.7806
C -0.7114 0.3486 -1.7001
H 0.7530 0.2398 2.2941
H -0.1517 -0.2671 -2.4118
H 1.5610 -0.6454 -0.4948
H -1.1886 0.2900 0.3889
H -0.0445 -2.2934 -0.6932
C 1.2010 1.9529 -1.3736
O -2.1834 2.5063 -0.5956
N -0.7196 -1.9878 2.1793
C -0.9102 -1.7211 -0.3466
H 1.4985 3.0032 -1.4215
H 1.0719 -2.6429 1.3530
H -1.0836 -1.1311 2.5722
H -1.6841 -1.8668 -1.1053
H -0.2976 2.0883 -2.9008
H -1.4712 -3.4039 0.8493
C 0.9293 -0.0460 0.1758
H -2.4749 -1.9938 1.1043
H -0.7560 3.8146 -1.1233
H -1.7655 0.2758 -1.9709
H 1.1801 -2.1001 3.0112
H 0.7543 2.0182 0.7292
H 2.3958 1.5228 0.3679
C -0.2438 1.7884 -1.8466
C -0.5200 -0.2416 -0.2978
C 0.7253 -1.8722 2.0450
C 1.3593 1.4165 0.0409
C -1.4433 -2.3164 0.9581

Structure: O=C[C@H]1CC[C@H]2CCNCC[C@@H]2C1

32
C11H19NO
H 1.4086 0.6595 -0.1400
N -1.7862 1.0931 -2.4161
C -2.4137 1.2800 -1.1172
H -0.0272 1.3610 -3.4512
H -2.7272 0.2773 0.7245
C -0.3343 1.2296 -2.4141
C -1.9995 0.2333 -0.0906
C 1.6161 -1.3807 1.5219
O 3.6494 -0.1287 1.9075
H -2.0831 -0.7646 -0.5296
C 3.0920 -1.0845 1.4254
H -2.1798 1.7610 -3.0648
H 1.3857 0.5789 2.3738
C -0.5631 -0.2098 1.9141
H 0.0034 2.1211 -1.8619
C 0.8666 -0.3806 2.4052
H 1.3195 -0.1369 -2.3327
H 3.6686 -1.8236 0.8353
C 0.5802 -0.0288 -0.3429
H 0.8891 -0.7092 3.4440
H -0.2581 -0.8777 -2.1485
C 0.3453 -0.0159 -1.8526
H -0.4953 1.5236 0.6743
H -2.1983 2.2737 -0.6916
C 1.0336 -1.4188 0.0958
H 1.7771 -1.8107 -0.6046
H -1.0562 -1.1863 1.8729
H -1.1408 0.3955 2.6142
C -0.6147 0.4456 0.5248
H 0.1857 -2.1060 0.0553
H 1.5484 -2.3907 1.9405
H -3.4917 1.2205 -1.2713

Structure: O=C[C@H]1CC[C@@H]2CCNCC[C@@H]2C1

17
C5H8N2OS
H -1.0383 -2.8032 -0.4416
H 1.8887 -1.9194 -0.2187
O -0.8695 3.7585 0.3693
N 0.3208 0.3487 -0.3459
H 0.9413 -2.6010 1.0952
N -0.5054 1.3699 1.5587
H 0.3525 -3.6794 -1.0855
C 0.3939 -0.6369 0.5126
H -1.0656 2.5482 -1.2847
H -0.0850 -2.0993 -1.7482
C 0.8788 -2.0097 0.1818
C -0.3783 2.7316 -0.4549
H 0.5809 3.0264 -0.8856
C -0.0302 -2.6915 -0.8378
H -1.0292 3.3739 1.2375
C -0.1857 1.4466 0.2882
S -0.1698 -0.1634 2.0598

Structure: CCc1nc(CO)ns1

30
C15H14S
H 0.9331 -1.0531 -0.4380
H -4.1683 1.0380 -0.8929
S 5.7906 -0.5379 0.6202
H -0.0477 1.4915 0.9413
C -3.7694 -0.9718 -1.5329
H -1.8906 1.4860 -0.1303
H 2.9639 -0.5678 -0.1166
C 4.3874 0.3808 1.1672
C -1.4844 -1.6967 -1.1988
C 0.6632 0.7405 0.6155
H 5.5940 1.5177 2.5411
C -5.1701 -1.2239 -2.0125
C 4.6011 1.3569 2.1440
H -3.0240 -2.9084 -2.0658
H -5.3268 -2.2800 -2.2223
C 3.5328 2.1205 2.5906
H -0.7325 -2.4709 -1.2860
C 2.0275 0.9333 1.1112
H -5.9002 -0.9122 -1.2665
C -2.7802 -1.9443 -1.6388
C 0.2346 -0.2738 -0.1528
C -2.1282 0.5136 -0.5391
C 3.1125 0.1759 0.6545
C -1.1343 -0.4700 -0.6312
H 1.4278 2.5118 2.4339
C -3.4172 0.2628 -0.9782
H 3.6965 2.8804 3.3414
H -5.3766 -0.6662 -2.9265
C 2.2573 1.9144 2.0795
H 5.1282 -1.3472 -0.2113

Structure: Cc1ccc(/C=C/c2cccc(S)c2)cc1